## Bonds broken and formed, computed (isolated molecules, 298.15 K, bond dissociation enthalpies in kJ/mol, machine-learned potential, ±2 kJ/mol)

Fc1cc(Cl)no1 + hydrogen sulfide (S) -> Sc1cc(Cl)no1 + hydrogen fluoride (F)
Broken: C-F in Fc1cc(Cl)no1 540, S-H in hydrogen sulfide (S) 380
Formed: C-S in Sc1cc(Cl)no1 390, F-H in hydrogen fluoride (F) 570
ΔH = 920 - 960 = -40 kJ/mol

CCCC(=O)OCC#N + ammonia (N) -> CCCC(=O)OCN + hydrogen cyanide (C#N)
Broken: C-C in CCCC(=O)OCC#N 479, N-H in ammonia (N) 449
Formed: C-N in CCCC(=O)OCN 378, C-H in hydrogen cyanide (C#N) 528
ΔH = 928 - 906 = 22 kJ/mol

CCc1coc(C=O)n1 + methane (C) -> CCc1coc(C)n1 + formaldehyde (C=O)
Broken: C-C in CCc1coc(C=O)n1 428, C-H in methane (C) 438
Formed: C-C in CCc1coc(C)n1 473, C-H in formaldehyde (C=O) 368
ΔH = 866 - 841 = 25 kJ/mol